**Calculated reaction enthalpies from bond strengths (isolated molecules, 298.15 K, bond dissociation enthalpies in kJ/mol, from a machine-learned potential, ±2 kJ/mol)**

C=CC=CCOC(C=C)OC + O -> C=CC=CO + C=CC(OC)OC: ΔH 45 kJ/mol
  broken: C-C in C=CC=CCOC(C=C)OC 414, O-H in O 496
  formed: C-O in C=CC=CO 460, C-H in C=CC(OC)OC 405

C=CC=CCOC(F)C=C + ClCl -> Cl + C=CC=CC(Cl)OC(F)C=C: ΔH -135 kJ/mol
  broken: H-C in C=CC=CCOC(F)C=C 326, Cl-Cl in ClCl 242
  formed: H-Cl in Cl 431, C-Cl in C=CC=CC(Cl)OC(F)C=C 272

C=CCC(C=C)OCC=CCC + OO -> C=CCC(O)C=C + CCC=CCOO: ΔH -15 kJ/mol
  broken: C-O in C=CCC(C=C)OCC=CCC 308, O-O in OO 210
  formed: C-O in C=CCC(O)C=C 345, O-O in CCC=CCOO 188

C=CCC(C=C)OCC=CCCl + C -> C=CC + C=CC(C)OCC=CCCl: ΔH 5 kJ/mol
  broken: C-C in C=CCC(C=C)OCC=CCCl 423, C-H in C 438
  formed: C-C in C=CC 423, C-H in C=CC(C)OCC=CCCl 433